Electron affinities of radicals (computed, gas phase, 298.15 K, ±3 kJ/mol)

radical: anion, electron affinity (kJ/mol)
CN(C)C([O])(C#N)Cc1ccc([N+](=O)[O-])cc1: CN(C)C([O-])(C#N)Cc1ccc([N+](=O)[O-])cc1, 345